# Proton affinities (computed, gas phase, 298.15 K, machine-learned potential, ±2 kJ/mol)

## COC(=O)C(=O)C(=O)CF

| ion formed | atom | proton affinity (kJ/mol) |
| --- | --- | --- |
| COC(=[OH+])C(=O)C(=O)CF | O | 800 |
| COC(=O)C(=[OH+])C(=O)CF | O | 751 |
| C[OH+]C(=O)C(=O)C(=O)CF | O | 711 |

## CC(=O)OCOC(=O)CCc1ccccc1

| ion formed | atom | proton affinity (kJ/mol) |
| --- | --- | --- |
| CC(=[OH+])OCOC(=O)CCc1ccccc1 | O | 874 |
| CC(=O)OCOC(=[OH+])CCc1ccccc1 | O | 872 |

## CC(F)CCC(=O)O

| ion formed | atom | proton affinity (kJ/mol) |
| --- | --- | --- |
| CC(F)CCC(O)=[OH+] | O | 840 |
| CC(F)CCC(=O)[OH2+] | O | 760 |